**Isomers of C4H11BO4S (computed, gas phase, 298.15 K, from a machine-learned potential, ±0.009 eV)**

| isomer | enthalpy above the lowest of these (eV) |
| --- | --- |
| C[S@](=O)[C@H](CO)CB(O)O | 0.000 |
| C[S@](=O)[C@@H](CO)CB(O)O | 0.141 |